# Computed reaction energies (gas phase, 298.15 K, ±3 kJ/mol)

{"reaction": "O=C(OCCO)c1cccc(C2CC2)c1 + ClCl → O=C(OCCO)c1cc(C2CC2)ccc1Cl + Cl", "type": "chlorination of the aromatic ring", "reaction_enthalpy_kj_per_mol": -106, "delta_g_kj_per_mol": -102}
{"reaction": "O=C(OCCO)c1cccc(C2CC2)c1 + ClCl → O=C(OCCO)c1cc(Cl)cc(C2CC2)c1 + Cl", "type": "chlorination of the aromatic ring", "reaction_enthalpy_kj_per_mol": -123, "delta_g_kj_per_mol": -118}
{"reaction": "O=C(OCCO)c1cccc(C2CC2)c1 → O=CCOC(=O)c1cccc(C2CC2)c1 + [H][H]", "type": "loss of hydrogen from the alcohol", "reaction_enthalpy_kj_per_mol": 85, "delta_g_kj_per_mol": 49}
{"reaction": "O=C(OCCO)c1cccc(C2CC2)c1 + [H][H] → CC(C)c1cccc(C(=O)OCCO)c1", "type": "opening of the three-membered ring with hydrogen", "reaction_enthalpy_kj_per_mol": -154, "delta_g_kj_per_mol": -119}
{"reaction": "O=C(OCCO)c1cccc(C2CC2)c1 + ClCl → O=C(OCC(O)Cl)c1cccc(C2CC2)c1 + Cl", "type": "chlorination of a saturated carbon", "reaction_enthalpy_kj_per_mol": -135, "delta_g_kj_per_mol": -128}
{"reaction": "O=C(OCCO)c1cccc(C2CC2)c1 + ClCl → O=C(OCCO)c1cccc(C2CC2Cl)c1 + Cl", "type": "chlorination of a saturated carbon", "reaction_enthalpy_kj_per_mol": -114, "delta_g_kj_per_mol": -111}
{"reaction": "O=C(OCCO)c1cccc(C2CC2)c1 + O → O=C(O)c1cccc(C2CC2)c1 + OCCO", "type": "hydrolysis of the C(=O)-O bond", "reaction_enthalpy_kj_per_mol": 15, "delta_g_kj_per_mol": 9}
{"reaction": "O=C(OCCO)c1cccc(C2CC2)c1 + O[N+](=O)[O-] → O=C(OCCO)c1cccc(C2CC2)c1[N+](=O)[O-] + O", "type": "nitration of the aromatic ring with nitric acid", "reaction_enthalpy_kj_per_mol": -107, "delta_g_kj_per_mol": -98}
{"reaction": "CP(C)C(=O)CC(=O)CC(=O)O + CN → CN=C(CC(=O)CC(=O)O)P(C)C + O", "type": "imine formation with methylamine", "reaction_enthalpy_kj_per_mol": 1, "delta_g_kj_per_mol": 5}
{"reaction": "CP(C)C(=O)CC(=O)CC(=O)O + ClCl → CP(C)C(=O)C(Cl)C(=O)CC(=O)O + Cl", "type": "chlorination of a saturated carbon", "reaction_enthalpy_kj_per_mol": -92, "delta_g_kj_per_mol": -91}
{"reaction": "CP(C)C(=O)CC(=O)CC(=O)O + [H][H] → CP(C)C(=O)CC(O)CC(=O)O", "type": "hydrogenation of the C=O bond", "reaction_enthalpy_kj_per_mol": -74, "delta_g_kj_per_mol": -38}
{"reaction": "CP(C)C(=O)CC(=O)CC(=O)O + C → CCC(=O)O + CP(C)C(=O)CC=O", "type": "exchange of groups with methane", "reaction_enthalpy_kj_per_mol": 41, "delta_g_kj_per_mol": 24}
{"reaction": "CP(C)C(=O)CC(=O)CC(=O)O + CO → COC(=O)CC(=O)CC(=O)P(C)C + O", "type": "esterification with methanol", "reaction_enthalpy_kj_per_mol": -16, "delta_g_kj_per_mol": -12}
{"reaction": "CP(C)C(=O)CC(=O)CC(=O)O + CO → COC(O)(CC(=O)O)CC(=O)P(C)C", "type": "addition of methanol to the carbonyl group", "reaction_enthalpy_kj_per_mol": -50, "delta_g_kj_per_mol": 6}
{"reaction": "CP(C)C(=O)CC(=O)CC(=O)O + ClCl → CP(C)C(=O)CC(=O)C(Cl)C(=O)O + Cl", "type": "chlorination of a saturated carbon", "reaction_enthalpy_kj_per_mol": -88, "delta_g_kj_per_mol": -86}
{"reaction": "CP(C)C(=O)CC(=O)CC(=O)O + O → CP(C)C(O)(O)CC(=O)CC(=O)O", "type": "hydration of the carbonyl group", "reaction_enthalpy_kj_per_mol": -18, "delta_g_kj_per_mol": 30}
{"reaction": "CS(=O)(=O)c1cc(Cl)no1 + O[N+](=O)[O-] → CS(=O)(=O)c1onc(Cl)c1[N+](=O)[O-] + O", "type": "nitration of the aromatic ring with nitric acid", "reaction_enthalpy_kj_per_mol": -72, "delta_g_kj_per_mol": -65}
{"reaction": "CS(=O)(=O)c1cc(Cl)no1 + ClCl → O=S(=O)(CCl)c1cc(Cl)no1 + Cl", "type": "chlorination of a saturated carbon", "reaction_enthalpy_kj_per_mol": -100, "delta_g_kj_per_mol": -97}
{"reaction": "CS(=O)(=O)c1cc(Cl)no1 + ClCl → CS(=O)(=O)c1onc(Cl)c1Cl + Cl", "type": "chlorination of the aromatic ring", "reaction_enthalpy_kj_per_mol": -98, "delta_g_kj_per_mol": -96}
{"reaction": "CC(C)c1ccc2c(Br)c[nH]c2c1 + O[N+](=O)[O-] → CC(C)c1ccc2c(Br)c[nH]c2c1[N+](=O)[O-] + O", "type": "nitration of the aromatic ring with nitric acid", "reaction_enthalpy_kj_per_mol": -123, "delta_g_kj_per_mol": -114}
{"reaction": "CC(C)c1ccc2c(Br)c[nH]c2c1 + O[N+](=O)[O-] → CC(C)c1cc2[nH]cc(Br)c2cc1[N+](=O)[O-] + O", "type": "nitration of the aromatic ring with nitric acid", "reaction_enthalpy_kj_per_mol": -116, "delta_g_kj_per_mol": -108}
{"reaction": "CC(C)c1ccc2c(Br)c[nH]c2c1 + ClCl → CC(C)c1ccc2c(Br)c[nH]c2c1Cl + Cl", "type": "chlorination of the aromatic ring", "reaction_enthalpy_kj_per_mol": -126, "delta_g_kj_per_mol": -123}
{"reaction": "CC(C)c1ccc2c(Br)c[nH]c2c1 + Cl → CC(C)c1ccc2c(Cl)c[nH]c2c1 + Br", "type": "exchange of bromine for chlorine", "reaction_enthalpy_kj_per_mol": 7, "delta_g_kj_per_mol": 7}
{"reaction": "CC(C)c1ccc2c(Br)c[nH]c2c1 + C → CC + CCc1ccc2c(Br)c[nH]c2c1", "type": "exchange of groups with methane", "reaction_enthalpy_kj_per_mol": 16, "delta_g_kj_per_mol": 11}
{"reaction": "CC(C)c1ccc2c(Br)c[nH]c2c1 + ClCl → CC(CCl)c1ccc2c(Br)c[nH]c2c1 + Cl", "type": "chlorination of a saturated carbon", "reaction_enthalpy_kj_per_mol": -121, "delta_g_kj_per_mol": -118}
{"reaction": "CC(C)c1ccc2c(Br)c[nH]c2c1 + ClCl → CC(C)c1cc2[nH]cc(Br)c2cc1Cl + Cl", "type": "chlorination of the aromatic ring", "reaction_enthalpy_kj_per_mol": -117, "delta_g_kj_per_mol": -115}
{"reaction": "CC(C)c1ccc2c(Br)c[nH]c2c1 + ClCl → CC(C)(Cl)c1ccc2c(Br)c[nH]c2c1 + Cl", "type": "chlorination of a saturated carbon", "reaction_enthalpy_kj_per_mol": -131, "delta_g_kj_per_mol": -125}